Geometry and vibrations, calculated (gas phase, Å, at the energy minimum)

**N#C[C@]12C[C@]13SCC[C@@H]3C[C@@H]2CN, C10H14N2S**

27
N#C[C@]12C[C@]13SCC[C@@H]3C[C@@H]2CN
N -3.41 -0.62 0.65
C -2.44 -0.01 0.44
C -1.22 0.70 0.21
C -1.25 1.81 -0.83
C -0.50 0.57 -1.13
S -0.93 -0.58 -2.42
C 0.79 -1.20 -2.54
C 1.46 -0.85 -1.22
C 1.00 0.56 -0.86
C 1.16 0.97 0.62
C -0.20 0.82 1.34
C -0.27 -0.35 2.31
N -0.05 -1.64 1.65
H -0.69 2.71 -0.60
H -2.19 1.97 -1.33
H 1.28 -0.72 -3.39
H 0.75 -2.27 -2.72
H 1.15 -1.53 -0.44
H 2.55 -0.90 -1.31
H 1.49 1.28 -1.52
H 1.50 2.00 0.68
H 1.92 0.35 1.11
H -0.41 1.72 1.92
H -1.22 -0.31 2.85
H 0.52 -0.22 3.05
H 0.10 -2.36 2.34
H -0.88 -1.91 1.14

Frequencies (harmonic, cm-1): 56, 102, 106, 119, 166, 201, 229, 265, 306, 317, 343, 374, 413, 461, 518, 541, 558, 584, 603, 681, 712, 756, 803, 845, 867, 880, 909, 922, 944, 970, 990, 1019, 1043, 1053, 1072, 1087, 1096, 1139, 1163, 1170, 1192, 1207, 1250, 1252, 1282, 1300, 1317, 1329, 1343, 1353, 1364, 1385, 1392, 1430, 1483, 1493, 1494, 1509, 1512, 1672, 2277, 2999, 3031, 3036, 3053, 3063, 3065, 3077, 3108, 3115, 3123, 3131, 3224, 3494, 3579
Zero-point energy: 143.4 kcal/mol
Entropy at 298.15 K (vibrations below 60 cm^-1 counted as 60): 450.2 J/(mol K)
Rotational constants (GHz): 0.975, 0.726, 0.603

**N#C[C@]12C[C@@]3(S(N)(=O)=O)[C@H](F)C[C@@]13N[C@H](O)S2, C8H10FN3O3S2**

27
N#C[C@]12C[C@@]3(S(N)(=O)=O)[C@H](F)C[C@@]13N[C@H](O)S2
N -0.09 3.11 -0.89
C 0.38 2.06 -0.83
C 1.09 0.78 -0.69
C 0.59 -0.20 -1.80
C -0.50 -0.72 -0.79
S -2.19 -0.40 -1.23
N -3.01 -0.34 0.17
O -2.25 0.90 -1.80
O -2.62 -1.56 -1.93
C -0.12 -2.12 -0.32
F -1.07 -2.62 0.56
C 1.04 -1.52 0.48
C 0.44 -0.08 0.36
N 0.36 0.72 1.53
C 1.66 1.44 1.69
O 1.48 2.76 2.02
S 2.67 1.18 0.11
H 1.30 -0.97 -2.08
H 0.19 0.30 -2.68
H -2.99 -1.21 0.69
H -2.81 0.49 0.71
H 0.06 -2.87 -1.08
H 1.04 -1.88 1.51
H 2.03 -1.64 0.06
H 0.17 0.19 2.37
H 2.26 1.01 2.49
H 0.88 3.16 1.37

Frequencies (harmonic, cm-1): 40, 63, 91, 108, 123, 141, 159, 185, 230, 239, 263, 310, 335, 344, 360, 378, 406, 440, 450, 465, 467, 485, 507, 543, 551, 560, 577, 600, 652, 664, 727, 781, 831, 848, 886, 900, 927, 937, 955, 990, 994, 1030, 1064, 1095, 1120, 1137, 1146, 1173, 1182, 1208, 1225, 1243, 1246, 1266, 1280, 1295, 1338, 1372, 1426, 1429, 1454, 1462, 1487, 1593, 2273, 3082, 3100, 3109, 3132, 3149, 3176, 3529, 3546, 3650, 3752
Zero-point energy: 121.9 kcal/mol
Entropy at 298.15 K (vibrations below 60 cm^-1 counted as 60): 520.9 J/(mol K)
Rotational constants (GHz): 0.714, 0.344, 0.299

**N#C[C@]12CC[C@H](CO)CC[C@H]1CCN2, C11H18N2O**

32
N#C[C@]12CC[C@H](CO)CC[C@H]1CCN2
N 3.21 -0.26 1.36
C 2.15 -0.60 1.05
C 0.80 -1.10 0.65
C 0.73 -1.12 -0.87
C 0.90 0.24 -1.56
C -0.38 1.05 -1.69
C -0.12 2.26 -2.56
O -1.35 2.93 -2.81
C -0.99 1.47 -0.36
C -1.39 0.33 0.57
C -0.27 -0.25 1.42
C -0.79 -1.20 2.51
C 0.25 -2.30 2.58
N 0.60 -2.45 1.17
H 1.50 -1.80 -1.22
H -0.23 -1.57 -1.14
H 1.29 0.06 -2.57
H 1.66 0.82 -1.04
H -1.12 0.43 -2.22
H 0.34 1.94 -3.50
H 0.59 2.93 -2.05
H -1.17 3.72 -3.31
H -0.28 2.13 0.16
H -1.86 2.08 -0.58
H -1.89 -0.46 0.01
H -2.14 0.71 1.28
H 0.25 0.59 1.89
H -0.95 -0.70 3.46
H -1.74 -1.63 2.18
H -0.13 -3.24 2.98
H 1.11 -1.99 3.19
H 1.41 -3.03 1.02

Frequencies (harmonic, cm-1): 32, 71, 109, 136, 150, 181, 209, 237, 244, 261, 280, 316, 355, 390, 418, 449, 494, 497, 562, 578, 591, 636, 687, 780, 833, 864, 872, 895, 932, 945, 958, 970, 994, 1036, 1054, 1070, 1079, 1083, 1104, 1109, 1137, 1152, 1172, 1191, 1196, 1221, 1240, 1251, 1257, 1284, 1288, 1300, 1316, 1333, 1347, 1359, 1365, 1371, 1386, 1403, 1406, 1420, 1454, 1457, 1484, 1492, 1494, 1502, 1506, 1525, 1528, 2264, 2985, 2992, 3001, 3012, 3021, 3025, 3038, 3043, 3052, 3060, 3067, 3070, 3095, 3098, 3107, 3121, 3533, 3862
Zero-point energy: 178.3 kcal/mol
Entropy at 298.15 K (vibrations below 60 cm^-1 counted as 60): 474.3 J/(mol K)
Rotational constants (GHz): 1.294, 0.434, 0.377

**N#C[C@]12CC[C@H](CO)CC[C@@H]1CCN2, C11H18N2O**

32
N#C[C@]12CC[C@H](CO)CC[C@@H]1CCN2
N -0.33 1.71 2.55
C 0.12 0.86 1.92
C 0.74 -0.26 1.16
C 1.68 0.28 0.08
C 1.06 1.23 -0.93
C -0.16 0.71 -1.70
C -0.42 1.59 -2.90
O 0.72 1.56 -3.75
C -1.42 0.69 -0.83
C -1.62 -0.53 0.08
C -0.35 -1.20 0.60
C -0.61 -2.21 1.74
C 0.43 -1.88 2.81
N 1.46 -1.16 2.06
H 2.52 0.78 0.57
H 2.08 -0.60 -0.42
H 1.83 1.50 -1.65
H 0.77 2.16 -0.43
H 0.06 -0.30 -2.08
H -1.30 1.22 -3.44
H -0.63 2.61 -2.57
H 0.56 2.14 -4.50
H -1.42 1.59 -0.22
H -2.30 0.76 -1.48
H -2.19 -1.30 -0.45
H -2.24 -0.23 0.93
H 0.14 -1.72 -0.22
H -0.49 -3.23 1.38
H -1.62 -2.11 2.14
H -0.01 -1.26 3.60
H 0.86 -2.76 3.28
H 2.10 -0.65 2.66

Frequencies (harmonic, cm-1): 62, 81, 109, 129, 139, 158, 176, 210, 244, 278, 289, 298, 330, 419, 429, 448, 476, 519, 570, 604, 634, 651, 680, 786, 816, 831, 866, 891, 914, 942, 955, 986, 1021, 1044, 1052, 1062, 1074, 1100, 1104, 1120, 1131, 1136, 1175, 1193, 1204, 1242, 1244, 1249, 1262, 1284, 1297, 1302, 1315, 1325, 1339, 1358, 1368, 1377, 1387, 1395, 1403, 1421, 1449, 1454, 1488, 1492, 1499, 1504, 1514, 1524, 1534, 2264, 2991, 2997, 3014, 3023, 3027, 3035, 3036, 3042, 3056, 3066, 3070, 3083, 3087, 3100, 3103, 3122, 3531, 3861
Zero-point energy: 178.5 kcal/mol
Entropy at 298.15 K (vibrations below 60 cm^-1 counted as 60): 475.7 J/(mol K)
Rotational constants (GHz): 1.302, 0.444, 0.429

**N#C[C@]12CC[C@H](NC(=O)Nc3nnsn3)C[C@H](F)[C@H]1[C@@H](F)N2, C11H13F2N7OS**

35
N#C[C@]12CC[C@H](NC(=O)Nc3nnsn3)C[C@H](F)[C@H]1[C@@H](F)N2
N -3.48 0.27 2.96
C -2.71 -0.22 2.26
C -1.73 -0.88 1.38
C -0.33 -0.46 1.82
C 0.81 -1.27 1.21
C 1.17 -0.96 -0.24
N 1.65 0.41 -0.36
C 2.57 0.71 -1.30
O 3.18 -0.10 -1.97
N 2.86 2.07 -1.46
C 2.29 3.17 -0.88
N 2.77 4.40 -1.28
N 2.15 5.35 -0.66
S 1.03 4.71 0.37
N 1.33 3.15 0.02
C 0.08 -1.29 -1.27
C -1.23 -0.53 -1.22
F -0.97 0.84 -1.21
C -2.22 -0.77 -0.10
C -2.73 -2.21 0.09
F -2.37 -3.12 -0.88
N -1.96 -2.34 1.30
H -0.22 0.61 1.62
H -0.28 -0.56 2.90
H 1.71 -1.09 1.81
H 0.57 -2.33 1.29
H 2.02 -1.59 -0.50
H 1.08 1.16 -0.01
H 3.57 2.25 -2.15
H 0.52 -1.12 -2.25
H -0.15 -2.36 -1.20
H -1.77 -0.74 -2.15
H -3.01 -0.05 -0.22
H -3.81 -2.30 0.20
H -2.38 -2.81 2.09

Frequencies (harmonic, cm-1): 10, 21, 26, 56, 73, 83, 96, 118, 137, 158, 177, 190, 226, 270, 287, 290, 311, 330, 383, 386, 413, 429, 460, 476, 491, 532, 554, 556, 575, 591, 600, 634, 646, 672, 715, 750, 754, 764, 785, 823, 858, 864, 873, 882, 896, 938, 962, 986, 1000, 1026, 1059, 1064, 1069, 1069, 1091, 1129, 1154, 1169, 1185, 1191, 1233, 1244, 1256, 1278, 1291, 1302, 1324, 1330, 1342, 1372, 1382, 1391, 1404, 1406, 1410, 1423, 1424, 1438, 1476, 1487, 1488, 1502, 1586, 1604, 1776, 2276, 3038, 3052, 3056, 3064, 3080, 3081, 3091, 3107, 3112, 3113, 3556, 3571, 3632
Zero-point energy: 164.8 kcal/mol
Entropy at 298.15 K (vibrations below 60 cm^-1 counted as 60): 600.3 J/(mol K)
Rotational constants (GHz): 0.449, 0.163, 0.136

**N#C[C@]12CC[C@H](NC(=O)Nc3nnsn3)C[C@@H](F)[C@H]1[C@H](F)N2, C11H13F2N7OS**

35
N#C[C@]12CC[C@H](NC(=O)Nc3nnsn3)C[C@@H](F)[C@H]1[C@H](F)N2
N -0.11 3.90 1.71
C -0.77 3.15 1.12
C -1.62 2.20 0.39
C -1.71 0.89 1.17
C -0.39 0.12 1.21
C -0.18 -0.77 -0.01
N 0.98 -1.64 0.19
C 0.88 -2.72 0.98
O -0.14 -3.09 1.53
N 2.05 -3.49 1.16
C 3.31 -3.33 0.66
N 3.65 -2.27 -0.14
N 4.89 -2.33 -0.49
S 5.57 -3.67 0.16
N 4.26 -4.21 0.93
C 0.05 -0.05 -1.34
C -1.10 0.82 -1.82
F -2.29 0.10 -1.72
C -1.24 2.15 -1.13
C -2.52 2.94 -1.38
F -2.23 4.27 -1.69
N -2.93 2.75 -0.02
H -2.03 1.14 2.18
H -2.49 0.29 0.72
H -0.39 -0.53 2.08
H 0.46 0.81 1.32
H -1.05 -1.42 -0.11
H 1.88 -1.38 -0.17
H 1.90 -4.29 1.74
H 0.25 -0.81 -2.09
H 0.94 0.58 -1.27
H -0.96 1.02 -2.89
H -0.36 2.75 -1.36
H -3.23 2.60 -2.13
H -3.32 3.53 0.48

Frequencies (harmonic, cm-1): 16, 32, 39, 61, 65, 94, 102, 111, 132, 156, 174, 198, 222, 233, 271, 282, 292, 340, 347, 369, 394, 410, 418, 437, 511, 539, 542, 551, 568, 578, 608, 628, 662, 664, 703, 746, 760, 774, 797, 817, 830, 854, 886, 893, 904, 942, 969, 987, 1028, 1035, 1055, 1060, 1076, 1090, 1119, 1127, 1157, 1172, 1173, 1201, 1205, 1230, 1240, 1271, 1284, 1311, 1314, 1342, 1353, 1360, 1368, 1372, 1382, 1402, 1406, 1414, 1417, 1426, 1435, 1486, 1497, 1500, 1588, 1600, 1774, 2276, 3026, 3028, 3051, 3059, 3080, 3093, 3104, 3108, 3114, 3118, 3542, 3577, 3636
Zero-point energy: 164.4 kcal/mol
Entropy at 298.15 K (vibrations below 60 cm^-1 counted as 60): 606.6 J/(mol K)
Rotational constants (GHz): 0.587, 0.105, 0.103